Calculated proton affinities (isolated molecules, 298.15 K, from a machine-learned potential, ±0.5 kcal/mol)

**OCC=COCB(O)O**

ion formed,atom,proton affinity (kcal/mol)
OCC=C[OH+]CB(O)O,O,204.5
OCC=COCB(O)[OH2+],O,182.9

**NCc1ccc(S)[nH]1**

ion formed,atom,proton affinity (kcal/mol)
[NH3+]Cc1ccc(S)[nH]1,N,216.2
NCc1ccc([SH2+])[nH]1,S,193.1

**CS(=O)(=O)C=S**

ion formed,atom,proton affinity (kcal/mol)
CS(=O)(=[OH+])C=S,O,185.5
CS(=O)(=O)C=[SH+],S,179.4